**Enthalpies of homolysis of CC(=O)NC1CCN(CO)C1, calculated (isolated molecules, 298.15 K, from a machine-learned potential, ±2 kJ/mol)**

bond: radicals formed | enthalpy of homolysis (kJ/mol)
C-C: methyl radical, [CH3] + O=[C]NC1CCN(CO)C1 | 369
C-N: acetyl radical, C[C]=O + [NH]C1CCN(CO)C1 | 410
C-N: CC([NH])=O + OCN1C[CH]CC1 | 402
C-N: CC(=O)NC1CC[N]C1 + [CH2]O | 339
C-O: [CH2]N1CCC(NC(C)=O)C1 + hydroxyl radical, [OH] | 382
C-H: [CH2]C(=O)NC1CCN(CO)C1 + hydrogen atom, [H] | 415
N-H: CC(=O)[N]C1CCN(CO)C1 + hydrogen atom, [H] | 456
C-H: CC(=O)N[C]1CCN(CO)C1 + hydrogen atom, [H] | 397
C-H: CC(=O)NC1[CH]CN(CO)C1 + hydrogen atom, [H] | 418
C-H: CC(=O)NC1C[CH]N(CO)C1 + hydrogen atom, [H] | 383
C-H: CC(=O)NC1CCN([CH]O)C1 + hydrogen atom, [H] | 404
O-H: CC(=O)NC1CCN(C[O])C1 + hydrogen atom, [H] | 442
C-H: CC(=O)NC1[CH]N(CO)CC1 + hydrogen atom, [H] | 379